Electron affinities of radicals (computed, isolated molecules, 298.15 K, ±0.4 kcal/mol):

radical      anion         electron affinity (kcal/mol)
[O]NC1CNCN1  [O-]NC1CNCN1  24.1
O[N]C1CNCN1  O[N-]C1CNCN1  14.8
ONC1C[N]CN1  ONC1C[N-]CN1  31.8
ONC1CNC[N]1  ONC1CNC[N-]1  38.4